Calculated positions (Å), a relaxed molecule. Atoms in the order of the SMILES, hydrogens last

16
C5H8N2O
N -1.06 -1.03 -2.91
C -0.45 -0.04 -2.19
C -0.08 -0.13 -0.90
C 0.64 0.98 -0.30
N 1.13 1.11 0.88
C 1.00 0.08 1.83
C 0.09 0.22 2.96
O -0.20 -0.71 1.91
H -1.48 -1.78 -2.39
H -1.58 -0.75 -3.72
H -0.22 0.85 -2.76
H -0.31 -1.00 -0.31
H 0.81 1.83 -0.97
H 1.91 -0.50 1.96
H -0.55 1.09 2.99
H 0.34 -0.23 3.92

Bonds of each atom but hydrogen, with their lengths:
N1: C2 1.37, H9 1.00, H10 1.00
C2: N1 1.37, C3 1.35, H11 1.08
C3: C2 1.35, C4 1.45, H12 1.08
C4: C3 1.45, N5 1.28, H13 1.10
N5: C4 1.28, C6 1.41
C6: N5 1.41, C7 1.46, O8 1.44, H14 1.09
C7: C6 1.46, O8 1.43, H15 1.08, H16 1.09
O8: C6 1.44, C7 1.43

Double bonds: C2=C3, C4=N5

C2=C3 E: N1 and C4 on opposite sides
C4=N5 Z: C3 and C6 on the same side

SMILES: N/C=C/C=N\[C@H]1CO1